**Effects of one substituent (computed, isolated molecules, 298.15 K, ±2 kJ/mol)**

**Bond dissociation enthalpy**

substituent      molecule                        product                                    bond dissociation enthalpy (kJ/mol)
cyclopropyl      CC(=O)CCc1cccc(C2CC2)c1         [CH2]C(C)=O + [CH2]c1cccc(C2CC2)c1         302
vinyl            C=Cc1cccc(CCC(C)=O)c1           [CH2]c1cccc(C=C)c1 + [CH2]C(C)=O           303
H                CC(=O)CCc1ccccc1                [CH2]C(C)=O + [CH2]c1ccccc1                303
methyl           CC(=O)CCc1cccc(C)c1             [CH2]C(C)=O + [CH2]c1cccc(C)c1             303
aminomethyl      CC(=O)CCc1cccc(CN)c1            [CH2]C(C)=O + [CH2]c1cccc(CN)c1            303
fluoro           CC(=O)CCc1cccc(F)c1             [CH2]C(C)=O + [CH2]c1cccc(F)c1             303
amino            CC(=O)CCc1cccc(N)c1             [CH2]C(C)=O + [CH2]c1cccc(N)c1             304
ethyl            CCc1cccc(CCC(C)=O)c1            [CH2]c1cccc(CC)c1 + [CH2]C(C)=O            304
isopropyl        CC(=O)CCc1cccc(C(C)C)c1         [CH2]C(C)=O + [CH2]c1cccc(C(C)C)c1         304
hydroxymethyl    CC(=O)CCc1cccc(CO)c1            [CH2]C(C)=O + [CH2]c1cccc(CO)c1            304
tert-butyl       CC(=O)CCc1cccc(C(C)(C)C)c1      [CH2]C(C)=O + [CH2]c1cccc(C(C)(C)C)c1      304
chloro           CC(=O)CCc1cccc(Cl)c1            [CH2]C(C)=O + [CH2]c1cccc(Cl)c1            304
bromo            CC(=O)CCc1cccc(Br)c1            [CH2]C(C)=O + [CH2]c1cccc(Br)c1            305
methoxy          COc1cccc(CCC(C)=O)c1            [CH2]c1cccc(OC)c1 + [CH2]C(C)=O            305
ethynyl          C#Cc1cccc(CCC(C)=O)c1           C#Cc1cccc([CH2])c1 + [CH2]C(C)=O           305
mercapto         CC(=O)CCc1cccc(S)c1             [CH2]C(C)=O + [CH2]c1cccc(S)c1             305
hydroxy          CC(=O)CCc1cccc(O)c1             [CH2]C(C)=O + [CH2]c1cccc(O)c1             305
trifluoromethyl  CC(=O)CCc1cccc(C(F)(F)F)c1      [CH2]C(C)=O + [CH2]c1cccc(C(F)(F)F)c1      305
phenyl           CC(=O)CCc1cccc(-c2ccccc2)c1     [CH2]C(C)=O + [CH2]c1cccc(-c2ccccc2)c1     305
methylthio       CSc1cccc(CCC(C)=O)c1            [CH2]c1cccc(SC)c1 + [CH2]C(C)=O            306
formyl           CC(=O)CCc1cccc(C=O)c1           [CH2]C(C)=O + [CH2]c1cccc(C=O)c1           306
methoxycarbonyl  COC(=O)c1cccc(CCC(C)=O)c1       [CH2]c1cccc(C(=O)OC)c1 + [CH2]C(C)=O       306
dimethylamino    CC(=O)CCc1cccc(N(C)C)c1         [CH2]C(C)=O + [CH2]c1cccc(N(C)C)c1         306
acetoxy          CC(=O)CCc1cccc(OC(C)=O)c1       [CH2]C(C)=O + [CH2]c1cccc(OC(C)=O)c1       306
carboxy          CC(=O)CCc1cccc(C(=O)O)c1        [CH2]C(C)=O + [CH2]c1cccc(C(=O)O)c1        306
acetyl           CC(=O)CCc1cccc(C(C)=O)c1        [CH2]C(C)=O + [CH2]c1cccc(C(C)=O)c1        306
cyano            CC(=O)CCc1cccc(C#N)c1           [CH2]C(C)=O + [CH2]c1cccc(C#N)c1           307
acetamido        CC(=O)CCc1cccc(NC(C)=O)c1       [CH2]C(C)=O + [CH2]c1cccc(NC(C)=O)c1       307
nitro            CC(=O)CCc1cccc([N+](=O)[O-])c1  [CH2]C(C)=O + [CH2]c1cccc([N+](=O)[O-])c1  307
methylsulfonyl   CC(=O)CCc1cccc(S(C)(=O)=O)c1    [CH2]C(C)=O + [CH2]c1cccc(S(C)(=O)=O)c1    308
benzyl           CC(=O)CCc1cccc(Cc2ccccc2)c1     [CH2]C(C)=O + [CH2]c1cccc(Cc2ccccc2)c1     308
carbamoyl        CC(=O)CCc1cccc(C(N)=O)c1        [CH2]C(C)=O + [CH2]c1cccc(C(N)=O)c1        309

substituent      molecule                         product                                  bond dissociation enthalpy (kJ/mol)
phenyl           CS(=O)(=O)c1cc(-c2ccccc2)on1     CS(=O)(=O)c1[c]c(-c2ccccc2)on1 + [H]     515
tert-butyl       CC(C)(C)c1cc(S(C)(=O)=O)no1      CC(C)(C)c1[c]c(S(C)(=O)=O)no1 + [H]      515
isopropyl        CC(C)c1cc(S(C)(=O)=O)no1         CC(C)c1[c]c(S(C)(=O)=O)no1 + [H]         515
ethyl            CCc1cc(S(C)(=O)=O)no1            CCc1[c]c(S(C)(=O)=O)no1 + [H]            516
dimethylamino    CN(C)c1cc(S(C)(=O)=O)no1         CN(C)c1[c]c(S(C)(=O)=O)no1 + [H]         516
aminomethyl      CS(=O)(=O)c1cc(CN)on1            CS(=O)(=O)c1[c]c(CN)on1 + [H]            516
methyl           Cc1cc(S(C)(=O)=O)no1             Cc1[c]c(S(C)(=O)=O)no1 + [H]             516
methylthio       CSc1cc(S(C)(=O)=O)no1            CSc1[c]c(S(C)(=O)=O)no1 + [H]            516
vinyl            C=Cc1cc(S(C)(=O)=O)no1           C=Cc1[c]c(S(C)(=O)=O)no1 + [H]           516
cyclopropyl      CS(=O)(=O)c1cc(C2CC2)on1         CS(=O)(=O)c1[c]c(C2CC2)on1 + [H]         516
H                CS(=O)(=O)c1ccon1                CS(=O)(=O)c1[c]con1 + [H]                517
benzyl           CS(=O)(=O)c1cc(Cc2ccccc2)on1     CS(=O)(=O)c1[c]c(Cc2ccccc2)on1 + [H]     518
methoxy          COc1cc(S(C)(=O)=O)no1            COc1[c]c(S(C)(=O)=O)no1 + [H]            518
amino            CS(=O)(=O)c1cc(N)on1             CS(=O)(=O)c1[c]c(N)on1 + [H]             518
hydroxymethyl    CS(=O)(=O)c1cc(CO)on1            CS(=O)(=O)c1[c]c(CO)on1 + [H]            518
acetoxy          CC(=O)Oc1cc(S(C)(=O)=O)no1       CC(=O)Oc1[c]c(S(C)(=O)=O)no1 + [H]       519
ethynyl          C#Cc1cc(S(C)(=O)=O)no1           C#Cc1[c]c(S(C)(=O)=O)no1 + [H]           519
methoxycarbonyl  COC(=O)c1cc(S(C)(=O)=O)no1       COC(=O)c1[c]c(S(C)(=O)=O)no1 + [H]       520
carboxy          CS(=O)(=O)c1cc(C(=O)O)on1        CS(=O)(=O)c1[c]c(C(=O)O)on1 + [H]        520
bromo            CS(=O)(=O)c1cc(Br)on1            CS(=O)(=O)c1[c]c(Br)on1 + [H]            520
chloro           CS(=O)(=O)c1cc(Cl)on1            CS(=O)(=O)c1[c]c(Cl)on1 + [H]            521
acetyl           CC(=O)c1cc(S(C)(=O)=O)no1        CC(=O)c1[c]c(S(C)(=O)=O)no1 + [H]        521
acetamido        CC(=O)Nc1cc(S(C)(=O)=O)no1       CC(=O)Nc1[c]c(S(C)(=O)=O)no1 + [H]       521
formyl           CS(=O)(=O)c1cc(C=O)on1           CS(=O)(=O)c1[c]c(C=O)on1 + [H]           521
cyano            CS(=O)(=O)c1cc(C#N)on1           CS(=O)(=O)c1[c]c(C#N)on1 + [H]           521
trifluoromethyl  CS(=O)(=O)c1cc(C(F)(F)F)on1      CS(=O)(=O)c1[c]c(C(F)(F)F)on1 + [H]      522
hydroxy          CS(=O)(=O)c1cc(O)on1             CS(=O)(=O)c1[c]c(O)on1 + [H]             522
carbamoyl        CS(=O)(=O)c1cc(C(N)=O)on1        CS(=O)(=O)c1[c]c(C(N)=O)on1 + [H]        522
methylsulfonyl   CS(=O)(=O)c1cc(S(C)(=O)=O)on1    CS(=O)(=O)c1[c]c(S(C)(=O)=O)on1 + [H]    523
fluoro           CS(=O)(=O)c1cc(F)on1             CS(=O)(=O)c1[c]c(F)on1 + [H]             523
nitro            CS(=O)(=O)c1cc([N+](=O)[O-])on1  CS(=O)(=O)c1[c]c([N+](=O)[O-])on1 + [H]  524

**Deprotonation enthalpy**

substituent      molecule                 product                      deprotonation enthalpy (kJ/mol)
nitro            O=[N+]([O-])CNCC(F)(F)F  O=[N+]([O-])[CH-]NCC(F)(F)F  1457
formyl           O=CCNCC(F)(F)F           O=C[CH-]NCC(F)(F)F           1479
acetyl           CC(=O)CNCC(F)(F)F        CC(=O)[CH-]NCC(F)(F)F        1489
carboxy          O=C(O)CNCC(F)(F)F        O=C(O)[CH-]NCC(F)(F)F        1501
methylsulfonyl   CS(=O)(=O)CNCC(F)(F)F    CS(=O)(=O)[CH-]NCC(F)(F)F    1507
methoxycarbonyl  COC(=O)CNCC(F)(F)F       COC(=O)[CH-]NCC(F)(F)F       1515
cyano            N#CCNCC(F)(F)F           N#C[CH-]NCC(F)(F)F           1526
carbamoyl        NC(=O)CNCC(F)(F)F        NC(=O)[CH-]NCC(F)(F)F        1532